Vibrations of NC/C(=C/c1ccccn1)c1ncn[nH]1, C10H11N5, calculated (gas phase, harmonic)

Harmonic vibrations (cm^-1): 31, 65, 97, 118, 147, 170, 199, 257, 288, 319, 336, 370, 412, 487, 542, 609, 624, 659, 679, 693, 752, 773, 791, 851, 883, 895, 897, 910, 916, 935, 987, 987, 1014, 1020, 1026, 1074, 1111, 1116, 1129, 1139, 1172, 1198, 1224, 1243, 1283, 1307, 1324, 1350, 1370, 1375, 1397, 1438, 1470, 1488, 1500, 1516, 1568, 1610, 1640, 1662, 1672, 3060, 3114, 3146, 3177, 3192, 3206, 3220, 3271, 3328, 3498, 3586
Zero-point energy: 5.698 eV
Entropy at 298.15 K (vibrations below 60 cm^-1 counted as 60): 461.8 J/(mol K)
Rotational constants (GHz): 1.082, 0.402, 0.300